Bond dissociation enthalpy by substituent, calculated (gas phase, 298.15 K, ±1.9 kJ/mol)

substituent: molecule; product; bond dissociation enthalpy (kJ/mol)
methyl: Cc1ccc(C)[nH]1; Cc1[c]cc(C)[nH]1 + [H]; 499
cyclopropyl: Cc1ccc(C2CC2)[nH]1; Cc1c[c]c(C2CC2)[nH]1 + [H]; 499
vinyl: C=Cc1ccc(C)[nH]1; C=Cc1[c]cc(C)[nH]1 + [H]; 499
formyl: Cc1ccc(C=O)[nH]1; Cc1c[c]c(C=O)[nH]1 + [H]; 500
ethynyl: C#Cc1ccc(C)[nH]1; C#Cc1[c]cc(C)[nH]1 + [H]; 502
hydroxy: Cc1ccc(O)[nH]1; Cc1c[c]c(O)[nH]1 + [H]; 503
methylsulfonyl: Cc1ccc(S(C)(=O)=O)[nH]1; Cc1c[c]c(S(C)(=O)=O)[nH]1 + [H]; 504
bromo: Cc1ccc(Br)[nH]1; Cc1c[c]c(Br)[nH]1 + [H]; 504